Calculated reaction enthalpies from bond strengths (isolated molecules, 298.15 K, bond dissociation enthalpies in kcal/mol, ±0.5 kcal/mol)

Cc1cnc(Br)nc1 + hydrogen fluoride (F) -> Fc1cnc(Br)nc1 + methane (C); broken C-C in Cc1cnc(Br)nc1 106.3, F-H in hydrogen fluoride (F) 136.3; formed C-F in Fc1cnc(Br)nc1 124.8, C-H in methane (C) 104.7; ΔH 242.6 - 229.5 = 13.1 kcal/mol

Cc1cnc(C#N)nc1 + methane (C) -> acetonitrile (CC#N) + Cc1cncnc1; broken C-C in Cc1cnc(C#N)nc1 125.7, C-H in methane (C) 104.7; formed C-C in acetonitrile (CC#N) 122.3, C-H in Cc1cncnc1 109.1; ΔH 230.4 - 231.4 = -1.0 kcal/mol